# Enthalpies of isomers of C8H13ClF3NOS, calculated (gas phase, 298.15 K, machine-learned potential, ±0.011 eV)

{"isomer": "CS[C@]1(O[C@H](F)C(F)F)C[C@@H](Cl)N(C)C1", "enthalpy_above_the_lowest_of_these_ev": 0.178}
{"isomer": "CS[C@]1(O[C@H](F)C(F)F)C[C@H](Cl)N(C)C1", "enthalpy_above_the_lowest_of_these_ev": 0.081}
{"isomer": "CS[C@]1(O[C@@H](F)C(F)F)C[C@@H](Cl)N(C)C1", "enthalpy_above_the_lowest_of_these_ev": 0.007}
{"isomer": "CS[C@]1(O[C@@H](F)C(F)F)C[C@H](Cl)N(C)C1", "enthalpy_above_the_lowest_of_these_ev": 0.000}